## Tautomers (calculated, isolated molecules, 298.15 K, machine-learned potential, ±0.02 eV)

tautomer A: tautomer B, ΔH (A to B) (eV), ΔG (A to B) (eV), B at equilibrium (%)
COC(=O)COCC(C)C: COC(O)=COCC(C)C, 1.111, 1.097, <1
COC(=O)COCC(F)(F)F: COC(O)=COCC(F)(F)F, 1.111, 1.123, <1
COC(=O)COCC(N)=O: COC(O)=COC=C(N)O, 2.162, 2.155, <1
COC(=O)COCC(N)=O: COC(=O)COCC(=N)O, 0.557, 0.555, <1
COC(=O)COCC(N)=O: COC(O)=COCC(=N)O, 1.654, 1.678, <1
COC(=O)COCC(N)=O: COC(=O)COC=C(N)O, 1.030, 1.030, <1
COC(=O)COCCO: COC(O)=COCCO, 1.126, 1.096, <1